# Reaction enthalpies from bond strengths (calculated, isolated molecules, 298.15 K, bond dissociation enthalpies in kcal/mol, machine-learned potential, ±0.5 kcal/mol)

CC#CC(=O)CCC=O + water (O) -> formic acid (O=CO) + CC#CC(=O)CC
Broken: C-C in CC#CC(=O)CCC=O 84.5, O-H in water (O) 118.6
Formed: C-O in formic acid (O=CO) 109.2, C-H in CC#CC(=O)CC 101.7
ΔH = 203.1 - 210.9 = -7.8 kcal/mol

CC(=O)CCC(=O)C(=O)O + hydrogen ([H][H]) -> pyruvic acid (CC(=O)C(=O)O) + acetone (CC(C)=O)
Broken: C-C in CC(=O)CCC(=O)C(=O)O 78.6, H-H in hydrogen ([H][H]) 104.1
Formed: C-H in pyruvic acid (CC(=O)C(=O)O) 95.0, C-H in acetone (CC(C)=O) 96.4
ΔH = 182.7 - 191.4 = -8.7 kcal/mol